## Calculated isomers of C14H15NO (gas phase, 298.15 K, ±1.1 kJ/mol)

{"isomer": "C=CO[C@H](/C=C\\c1ccc(C)cc1)CC#N", "delta_h_relative_to_the_lowest_isomer_listed_kj_per_mol": 12}
{"isomer": "C=CO[C@H](/C=C/c1ccc(C)cc1)CC#N", "delta_h_relative_to_the_lowest_isomer_listed_kj_per_mol": 0}